## Isomers (calculated, gas phase, 298.15 K)

### C12H13NO5 (±0.03 eV)

{"isomer": "COC(=O)CC(=O)Nc1cccc(OC(C)=O)c1", "enthalpy_above_the_lowest_of_these_ev": 0.098}
{"isomer": "CC(=O)OCC(=O)Nc1cccc(OC(C)=O)c1", "enthalpy_above_the_lowest_of_these_ev": 0.081}
{"isomer": "COC(=O)c1cc(NC(C)=O)cc(OC(C)=O)c1", "enthalpy_above_the_lowest_of_these_ev": 0.000}

### C14H22N2O3S (±0.013 eV)

{"isomer": "Cc1n[nH]c2c1[C@@H]([C@H](O)C1CCC1)C[C@@H](S(C)(=O)=O)C2", "enthalpy_above_the_lowest_of_these_ev": 0.067}
{"isomer": "Cc1n[nH]c2c1[C@@H]([C@H](O)C1CCC1)C[C@H](S(C)(=O)=O)C2", "enthalpy_above_the_lowest_of_these_ev": 0.025}
{"isomer": "Cc1n[nH]c2c1[C@@H]([C@@H](O)C1CCC1)C[C@@H](S(C)(=O)=O)C2", "enthalpy_above_the_lowest_of_these_ev": 0.015}
{"isomer": "Cc1n[nH]c2c1[C@@H]([C@@H](O)C1CCC1)C[C@H](S(C)(=O)=O)C2", "enthalpy_above_the_lowest_of_these_ev": 0.000}